Computed bond dissociation enthalpy by substituent (isolated molecules, 298.15 K, machine-learned potential, ±0.02 eV)

substituent: molecule, product, bond dissociation enthalpy (eV)
- carbamoyl: NC(=O)CNC(=O)C(N)N, [NH]CC(N)=O + NC(N)[C]=O, 4.259
- aminomethyl: NCCNC(=O)C(N)N, [NH]CCN + NC(N)[C]=O, 4.275
- hydroxymethyl: NC(N)C(=O)NCCO, NC(N)[C]=O + [NH]CCO, 4.293
- carboxy: NC(N)C(=O)NCC(=O)O, NC(N)[C]=O + [NH]CC(=O)O, 4.313
- ethynyl: C#CCNC(=O)C(N)N, C#CC[NH] + NC(N)[C]=O, 4.322
- methoxycarbonyl: COC(=O)CNC(=O)C(N)N, COC(=O)C[NH] + NC(N)[C]=O, 4.324
- bromo: NC(N)C(=O)NCBr, NC(N)[C]=O + [NH]CBr, 4.328
- H: CNC(=O)C(N)N, C[NH] + NC(N)[C]=O, 4.329
- mercapto: NC(N)C(=O)NCS, NC(N)[C]=O + [NH]CS, 4.329
- methyl: CCNC(=O)C(N)N, CC[NH] + NC(N)[C]=O, 4.334
- methylthio: CSCNC(=O)C(N)N, CSC[NH] + NC(N)[C]=O, 4.336
- ethyl: CCCNC(=O)C(N)N, CCC[NH] + NC(N)[C]=O, 4.337
- tert-butyl: CC(C)(C)CNC(=O)C(N)N, CC(C)(C)C[NH] + NC(N)[C]=O, 4.343
- amino: NCNC(=O)C(N)N, [NH]CN + NC(N)[C]=O, 4.343
- formyl: NC(N)C(=O)NCC=O, NC(N)[C]=O + [NH]CC=O, 4.347
- acetyl: CC(=O)CNC(=O)C(N)N, CC(=O)C[NH] + NC(N)[C]=O, 4.348
- methoxy: COCNC(=O)C(N)N, COC[NH] + NC(N)[C]=O, 4.357
- fluoromethyl: NC(N)C(=O)NCCF, NC(N)[C]=O + [NH]CCF, 4.380
- acetoxy: CC(=O)OCNC(=O)C(N)N, CC(=O)OC[NH] + NC(N)[C]=O, 4.395
- benzyl: NC(N)C(=O)NCCc1ccccc1, NC(N)[C]=O + [NH]CCc1ccccc1, 4.409

- amino: NCNCc1ccccc1, [NH]CN + [CH2]c1ccccc1, 3.015
- ethyl: CCCNCc1ccccc1, CCC[NH] + [CH2]c1ccccc1, 3.044
- carbamoyl: NC(=O)CNCc1ccccc1, [NH]CC(N)=O + [CH2]c1ccccc1, 3.046
- methyl: CCNCc1ccccc1, CC[NH] + [CH2]c1ccccc1, 3.047
- H: CNCc1ccccc1, C[NH] + [CH2]c1ccccc1, 3.047
- hydroxymethyl: OCCNCc1ccccc1, [NH]CCO + [CH2]c1ccccc1, 3.057
- methylthio: CSCNCc1ccccc1, CSC[NH] + [CH2]c1ccccc1, 3.071
- acetyl: CC(=O)CNCc1ccccc1, CC(=O)C[NH] + [CH2]c1ccccc1, 3.081
- vinyl: C=CCNCc1ccccc1, C=CC[NH] + [CH2]c1ccccc1, 3.084
- dimethylamino: CN(C)CNCc1ccccc1, CN(C)C[NH] + [CH2]c1ccccc1, 3.087
- methoxycarbonyl: COC(=O)CNCc1ccccc1, COC(=O)C[NH] + [CH2]c1ccccc1, 3.090
- carboxy: O=C(O)CNCc1ccccc1, [NH]CC(=O)O + [CH2]c1ccccc1, 3.095
- benzyl: c1ccc(CCNCc2ccccc2)cc1, [NH]CCc1ccccc1 + [CH2]c1ccccc1, 3.101
- phenyl: c1ccc(CNCc2ccccc2)cc1, [CH2]c1ccccc1 + [NH]Cc1ccccc1, 3.106
- trifluoromethyl: FC(F)(F)CNCc1ccccc1, [NH]CC(F)(F)F + [CH2]c1ccccc1, 3.139
- ethynyl: C#CCNCc1ccccc1, C#CC[NH] + [CH2]c1ccccc1, 3.141
- methylsulfonyl: CS(=O)(=O)CNCc1ccccc1, CS(=O)(=O)C[NH] + [CH2]c1ccccc1, 3.150
- cyano: N#CCNCc1ccccc1, N#CC[NH] + [CH2]c1ccccc1, 3.215
- chloro: ClCNCc1ccccc1, [NH]CCl + [CH2]c1ccccc1, 3.260
- bromo: BrCNCc1ccccc1, [NH]CBr + [CH2]c1ccccc1, 3.306

- vinyl: C=CCNS(=O)(=O)CCl, C=C[CH]NS(=O)(=O)CCl + [H], 3.520
- acetyl: CC(=O)CNS(=O)(=O)CCl, CC(=O)[CH]NS(=O)(=O)CCl + [H], 3.637
- phenyl: O=S(=O)(CCl)NCc1ccccc1, O=S(=O)(CCl)N[CH]c1ccccc1 + [H], 3.682
- carboxy: O=C(O)CNS(=O)(=O)CCl, O=C(O)[CH]NS(=O)(=O)CCl + [H], 3.741
- methoxycarbonyl: COC(=O)CNS(=O)(=O)CCl, COC(=O)[CH]NS(=O)(=O)CCl + [H], 3.768
- cyano: N#CCNS(=O)(=O)CCl, N#C[CH]NS(=O)(=O)CCl + [H], 3.835
- nitro: O=[N+]([O-])CNS(=O)(=O)CCl, O=[N+]([O-])[CH]NS(=O)(=O)CCl + [H], 3.963
- mercapto: O=S(=O)(CCl)NCS, O=S(=O)(CCl)N[CH]S + [H], 3.991
- dimethylamino: CN(C)CNS(=O)(=O)CCl, CN(C)[CH]NS(=O)(=O)CCl + [H], 4.018
- methylthio: CSCNS(=O)(=O)CCl, CS[CH]NS(=O)(=O)CCl + [H], 4.058
- cyclopropyl: O=S(=O)(CCl)NCC1CC1, O=S(=O)(CCl)N[CH]C1CC1 + [H], 4.075
- methyl: CCNS(=O)(=O)CCl, C[CH]NS(=O)(=O)CCl + [H], 4.092
- amino: NCNS(=O)(=O)CCl, N[CH]NS(=O)(=O)CCl + [H], 4.131
- methylsulfonyl: CS(=O)(=O)CNS(=O)(=O)CCl, CS(=O)(=O)[CH]NS(=O)(=O)CCl + [H], 4.153
- benzyl: O=S(=O)(CCl)NCCc1ccccc1, O=S(=O)(CCl)N[CH]Cc1ccccc1 + [H], 4.173
- trifluoromethyl: O=S(=O)(CCl)NCC(F)(F)F, O=S(=O)(CCl)N[CH]C(F)(F)F + [H], 4.210
- hydroxy: O=S(=O)(CCl)NCO, O=S(=O)(CCl)N[CH]O + [H], 4.223
- chloro: O=S(=O)(CCl)NCCl, O=S(=O)(CCl)N[CH]Cl + [H], 4.245
- bromo: O=S(=O)(CCl)NCBr, O=S(=O)(CCl)N[CH]Br + [H], 4.280
- acetoxy: CC(=O)OCNS(=O)(=O)CCl, CC(=O)O[CH]NS(=O)(=O)CCl + [H], 4.332